## Electron affinities of radicals, calculated (isolated molecules, 298.15 K, from a machine-learned potential, ±0.5 kcal/mol)

radical: anion; electron affinity (kcal/mol)
[CH2]C(=O)CN1CCN=N1: [CH2-]C(=O)CN1CCN=N1; 52.1
CC(=O)[CH]N1CCN=N1: CC(=O)[CH-]N1CCN=N1; 39.4
O=C[C]1COC(C2CC2)C1: O=C[C-]1COC(C2CC2)C1; 43.0
[CH2]C(=O)Cc1cncs1: [CH2-]C(=O)Cc1cncs1; 54.4
CC(=O)[CH]c1cncs1: CC(=O)[CH-]c1cncs1; 50.8
[O]CCOCc1ccc([N+](=O)[O-])cc1: O=[N+]([O-])c1ccc(COCC[O-])cc1; 59.5
COC(CBr)=NCC([O])=O: COC(CBr)=NCC(=O)[O-]; 89.4
CC1(F)[C](S(N)(=O)=O)C1(NC(=O)c1cnns1)C(F)(F)F: CC1(F)[C-](S(N)(=O)=O)C1(NC(=O)c1cnns1)C(F)(F)F; 85.8
CC1(F)C(S([NH])(=O)=O)C1(NC(=O)c1cnns1)C(F)(F)F: CC1(F)C(S([NH-])(=O)=O)C1(NC(=O)c1cnns1)C(F)(F)F; 99.6
CC1(F)C(S(N)(=O)=O)C1([N]C(=O)c1cnns1)C(F)(F)F: CC1(F)C(S(N)(=O)=O)C1([N-]C(=O)c1cnns1)C(F)(F)F; 107.5
N#C[CH]C1NC1c1cccs1: N#C[CH-]C1NC1c1cccs1; 44.0
N#CCC1[N]C1c1cccs1: N#CCC1[N-]C1c1cccs1; 46.7
[CH2]S(=O)C(=O)C(=CC=C)Oc1ccccc1: C=CC=C(Oc1ccccc1)C(=O)S([CH2-])=O; 51.9
[CH2]C(=O)CC1(C)OCCO1: [CH2-]C(=O)CC1(C)OCCO1; 45.7
CC(=O)[CH]C1(C)OCCO1: CC(=O)[CH-]C1(C)OCCO1; 45.8